# Bonds broken and formed (calculated, isolated molecules, 298.15 K, bond dissociation enthalpies in kJ/mol, machine-learned potential, ±2 kJ/mol)

C1CC2SCCC2N1 + chlorine, ClCl -> hydrogen chloride, Cl + ClC1CC2SCCC2N1; broken H-C in C1CC2SCCC2N1 385.2, Cl-Cl in chlorine, ClCl 242.0; formed H-Cl in hydrogen chloride, Cl 431.1, C-Cl in ClC1CC2SCCC2N1 350.8; ΔH 627.2 - 781.9 = -154.7 kJ/mol